Computed vibrations (isolated molecules, harmonic)

Nc1ccc(/C=C(/CC(=O)O)C2CC2)cc1, C13H15NO2:

Harmonic vibrations (cm^-1): 32, 35, 42, 68, 83, 110, 143, 183, 229, 253, 276, 279, 336, 370, 386, 414, 422, 495, 519, 523, 580, 610, 635, 650, 656, 710, 719, 750, 802, 809, 828, 836, 838, 856, 885, 909, 937, 955, 959, 975, 987, 1034, 1055, 1086, 1089, 1103, 1141, 1145, 1155, 1186, 1199, 1204, 1218, 1230, 1251, 1306, 1309, 1324, 1353, 1357, 1406, 1437, 1452, 1467, 1471, 1513, 1557, 1625, 1655, 1673, 1699, 1816, 3045, 3094, 3125, 3138, 3149, 3158, 3166, 3171, 3183, 3204, 3226, 3243, 3567, 3669, 3774
Zero-point energy: 160.8 kcal/mol
Entropy at 298.15 K (vibrations below 60 cm^-1 counted as 60): 519.4 J/(mol K)
Rotational constants (GHz): 1.209, 0.243, 0.230

N#CC[C@@H](O)/C=C\c1ccccc1, C11H11NO:

Harmonic vibrations (cm^-1): 41, 52, 74, 97, 129, 178, 224, 302, 308, 342, 371, 397, 412, 455, 508, 527, 597, 627, 674, 714, 753, 790, 809, 867, 888, 946, 953, 995, 1002, 1011, 1018, 1048, 1050, 1066, 1095, 1104, 1174, 1187, 1203, 1222, 1262, 1280, 1326, 1328, 1357, 1361, 1415, 1448, 1478, 1482, 1533, 1624, 1650, 1696, 2300, 3059, 3072, 3123, 3141, 3160, 3174, 3186, 3194, 3202, 3210, 3836
Zero-point energy: 121.7 kcal/mol
Entropy at 298.15 K (vibrations below 60 cm^-1 counted as 60): 457.3 J/(mol K)
Rotational constants (GHz): 1.296, 0.506, 0.421

COC(=O)[C@@](O)(SC)[Si](C)(C)C1SCCS1, C9H18O3S3Si:

Harmonic vibrations (cm^-1): 29, 38, 46, 60, 78, 82, 101, 116, 121, 135, 140, 151, 153, 164, 171, 177, 197, 210, 222, 230, 259, 299, 316, 369, 380, 383, 430, 471, 498, 525, 593, 678, 690, 700, 708, 712, 732, 737, 769, 779, 808, 823, 833, 861, 880, 892, 950, 973, 974, 992, 998, 1037, 1101, 1119, 1140, 1174, 1184, 1190, 1223, 1271, 1288, 1292, 1302, 1310, 1350, 1398, 1454, 1455, 1462, 1468, 1469, 1474, 1479, 1488, 1490, 1496, 1504, 1757, 3035, 3036, 3046, 3047, 3056, 3066, 3067, 3116, 3116, 3120, 3130, 3131, 3139, 3141, 3151, 3152, 3184, 3683
Zero-point energy: 166.4 kcal/mol
Entropy at 298.15 K (vibrations below 60 cm^-1 counted as 60): 643.4 J/(mol K)
Rotational constants (GHz): 0.584, 0.272, 0.223

C#C[C@@H]1CCC=C[C@H]1c1ccccc1, C14H14:

Harmonic vibrations (cm^-1): 36, 56, 82, 127, 141, 207, 271, 280, 290, 364, 411, 422, 480, 500, 544, 557, 617, 628, 644, 650, 694, 712, 731, 773, 827, 858, 877, 901, 928, 955, 986, 987, 1004, 1005, 1019, 1044, 1052, 1057, 1096, 1101, 1107, 1172, 1183, 1199, 1220, 1226, 1251, 1285, 1293, 1315, 1341, 1355, 1370, 1379, 1387, 1425, 1484, 1488, 1499, 1532, 1633, 1653, 1700, 2171, 3010, 3018, 3024, 3042, 3068, 3098, 3153, 3167, 3174, 3175, 3185, 3194, 3206, 3462
Zero-point energy: 148.0 kcal/mol
Entropy at 298.15 K (vibrations below 60 cm^-1 counted as 60): 454.4 J/(mol K)
Rotational constants (GHz): 1.183, 0.516, 0.405

COC(=O)c1cccc(C(=O)NCBr)c1, C10H10BrNO3:

Harmonic vibrations (cm^-1): 16, 31, 46, 63, 98, 110, 149, 158, 205, 213, 269, 298, 333, 346, 388, 423, 462, 474, 513, 540, 609, 663, 687, 713, 740, 793, 797, 842, 867, 936, 969, 976, 1016, 1017, 1027, 1074, 1113, 1144, 1184, 1186, 1187, 1227, 1248, 1271, 1308, 1323, 1338, 1351, 1464, 1474, 1484, 1497, 1508, 1514, 1554, 1634, 1656, 1752, 1779, 3069, 3136, 3153, 3184, 3194, 3198, 3215, 3218, 3224, 3660
Zero-point energy: 119.1 kcal/mol
Entropy at 298.15 K (vibrations below 60 cm^-1 counted as 60): 519.4 J/(mol K)
Rotational constants (GHz): 0.791, 0.183, 0.154

CN(C)Cn1ncc(C(C)(C)CC(N)=O)n1, C10H19N5O:

Harmonic vibrations (cm^-1): 12, 32, 34, 64, 83, 112, 134, 165, 190, 246, 250, 252, 263, 277, 291, 298, 322, 349, 394, 410, 439, 446, 462, 488, 502, 554, 596, 609, 683, 734, 756, 774, 847, 866, 876, 895, 941, 962, 992, 994, 1021, 1040, 1044, 1075, 1091, 1104, 1127, 1149, 1176, 1186, 1192, 1212, 1248, 1275, 1320, 1324, 1337, 1341, 1381, 1396, 1401, 1404, 1414, 1425, 1437, 1450, 1463, 1483, 1486, 1486, 1489, 1497, 1501, 1508, 1509, 1512, 1525, 1553, 1632, 1761, 2983, 2990, 3030, 3040, 3062, 3084, 3087, 3089, 3110, 3115, 3116, 3122, 3130, 3131, 3132, 3156, 3278, 3576, 3713
Zero-point energy: 189.4 kcal/mol
Entropy at 298.15 K (vibrations below 60 cm^-1 counted as 60): 549.1 J/(mol K)
Rotational constants (GHz): 0.988, 0.307, 0.288